## Bonds broken and formed, computed (isolated molecules, 298.15 K, bond dissociation enthalpies in kJ/mol, from a machine-learned potential, ±2 kJ/mol)

C[N+](C)([O-])CCCc1ccccc1 + chlorine, ClCl → chloromethylbenzene, ClCc1ccccc1 + C[N+](C)([O-])CCCl: ΔH -84 kJ/mol
  broken: C-C in C[N+](C)([O-])CCCc1ccccc1 325, Cl-Cl in chlorine, ClCl 242
  formed: C-Cl in chloromethylbenzene, ClCc1ccccc1 300, C-Cl in C[N+](C)([O-])CCCl 351

CC(CC(C)(C)C)CC(C)(C)C + chlorine, ClCl → chloromethane, CCl + CC(C)(C)CC(Cl)CC(C)(C)C: ΔH -99 kJ/mol
  broken: C-C in CC(CC(C)(C)C)CC(C)(C)C 345, Cl-Cl in chlorine, ClCl 242
  formed: C-Cl in chloromethane, CCl 350, C-Cl in CC(C)(C)CC(Cl)CC(C)(C)C 336

Cc1ccc(C(C)Br)cc1 + methane, C → Cc1ccc(C)cc1 + bromoethane, CCBr: ΔH 18 kJ/mol
  broken: C-C in Cc1ccc(C(C)Br)cc1 425, C-H in methane, C 438
  formed: C-C in Cc1ccc(C)cc1 432, C-H in bromoethane, CCBr 413